## Geometry (computed, isolated molecules, Å, at the energy minimum)

### C=Cc1cc(NN)c(/C=N/c2cccc(N(C)C)c2)c(Br)c1C, C18H21BrN4

44
C=Cc1cc(NN)c(/C=N/c2cccc(N(C)C)c2)c(Br)c1C
C 2.0170 -3.4616 5.3612
C 1.1522 -2.4441 5.3337
C 0.6202 -1.8441 4.0951
C 1.4700 -1.7088 3.0099
C 1.0442 -1.1332 1.8079
N 1.9158 -0.9609 0.7694
N 3.1304 -1.6671 0.7831
C -0.2962 -0.6770 1.6926
C -0.8244 -0.1169 0.4611
N -0.1310 0.0554 -0.6106
C -0.8093 0.5372 -1.7517
C -2.0719 0.0734 -2.1201
C -2.6514 0.5793 -3.2765
C -2.0083 1.5323 -4.0529
C -0.7381 2.0126 -3.6856
N -0.1001 3.0006 -4.4254
C -0.5731 3.2419 -5.7722
C 1.3230 3.1731 -4.2230
C -0.1408 1.4725 -2.5380
C -1.1207 -0.8205 2.8299
Br -2.9180 -0.1874 2.7528
C -0.7187 -1.3953 4.0268
C -1.6644 -1.5598 5.1844
H 2.3539 -3.9399 4.4513
H 2.3943 -3.8438 6.2982
H 0.8212 -2.0169 6.2716
H 2.4988 -2.0205 3.0878
H 1.5055 -0.6552 -0.1072
H 3.8724 -1.0308 0.5273
H 3.1000 -2.4096 0.0950
H -1.8753 0.1638 0.4740
H -2.5654 -0.6922 -1.5390
H -3.6201 0.2156 -3.5910
H -2.4941 1.8895 -4.9465
H 0.0227 4.0366 -6.2124
H -1.6085 3.5761 -5.7612
H -0.5030 2.3544 -6.4129
H 1.5310 3.4757 -3.1986
H 1.8941 2.2612 -4.4364
H 1.6745 3.9653 -4.8780
H 0.8430 1.7772 -2.2172
H -1.2448 -2.2120 5.9437
H -2.6054 -1.9966 4.8551
H -1.9009 -0.5995 5.6447

Rotational constants (GHz): 0.362, 0.099, 0.081

### Cl[C@@H]1C[C@@H]2CCC[C@H]1C2, C8H13Cl

22
Cl[C@@H]1C[C@@H]2CCC[C@H]1C2
Cl 0.2695 -2.5029 -1.4752
C -0.0360 -0.7370 -1.5067
C 1.2010 0.1088 -1.1297
C 0.6662 1.1611 -0.1378
C 0.8214 0.6883 1.3093
C 0.2520 -0.7189 1.4947
C -1.1126 -0.8932 0.8259
C -1.1631 -0.2779 -0.5734
C -0.8275 1.2136 -0.4807
H -0.3279 -0.5380 -2.5345
H 1.6119 0.5780 -2.0224
H 1.9844 -0.5085 -0.6939
H 1.1565 2.1251 -0.2703
H 1.8747 0.6982 1.5971
H 0.3042 1.3947 1.9642
H 0.9448 -1.4441 1.0651
H 0.1782 -0.9581 2.5561
H -1.3645 -1.9525 0.7777
H -1.8871 -0.4053 1.4236
H -2.1361 -0.4704 -1.0253
H -1.4185 1.7294 0.2763
H -0.9913 1.7095 -1.4400

Rotational constants (GHz): 2.209, 1.205, 1.110

### [O-]/[O+]=C/C1CCC1, C5H8O2

15
[O-]/[O+]=C/C1CCC1
O -1.6355 -0.7283 3.4492
O -1.0483 -1.0723 2.2696
C -0.7130 -0.1379 1.4864
C -0.0777 -0.4688 0.2037
C 1.2546 0.2480 -0.1505
C 0.7640 0.3379 -1.6101
C -0.6756 0.1601 -1.0851
H -0.9222 0.8737 1.8213
H 0.0180 -1.5488 0.1083
H 1.2931 1.2336 0.3132
H 2.1756 -0.2865 0.0644
H 1.0830 -0.5281 -2.1867
H 0.9918 1.2422 -2.1666
H -1.3734 -0.4480 -1.6540
H -1.1346 1.1232 -0.8631

Rotational constants (GHz): 9.330, 1.257, 1.186

### [O-]/[O+]=C\C1CCC1, C5H8O2

15
[O-]/[O+]=C\C1CCC1
O -2.0311 1.3375 -1.6515
O -1.3327 2.1993 -0.8618
C -0.3052 1.7265 -0.2856
C 0.0981 0.3311 -0.4512
C 1.2967 -0.1943 0.3625
C 0.5101 -1.5041 0.5900
C -0.7918 -0.7565 0.2253
H 0.2009 2.4525 0.3384
H 0.1663 0.1148 -1.5194
H 2.2575 -0.2542 -0.1419
H 1.4149 0.3629 1.2923
H 0.5694 -1.9596 1.5746
H 0.7589 -2.2490 -0.1633
H -1.5170 -1.2451 -0.4151
H -1.2951 -0.3618 1.1067

Rotational constants (GHz): 6.433, 1.734, 1.488

### C1CC[C@@]23CCNC[C@@H]2CCN[C@@H]3C1, C12H22N2

36
C1CC[C@@]23CCNC[C@@H]2CCN[C@@H]3C1
C 1.2076 -0.9069 -2.6450
C 0.1526 -1.7911 -1.9878
C 0.1694 -1.6449 -0.4674
C -0.0020 -0.1896 0.0013
C -1.3910 0.3572 -0.3670
C -2.5008 -0.2925 0.4487
N -2.2420 -0.1038 1.8709
C -0.9928 -0.7419 2.2699
C 0.1766 -0.0915 1.5346
C 0.3529 1.3567 1.9991
C 1.4235 2.0841 1.2070
N 1.1024 2.0032 -0.2125
C 1.1287 0.6206 -0.6630
C 1.0860 0.5406 -2.1805
H 2.2001 -1.2814 -2.3773
H 1.1304 -0.9647 -3.7316
H -0.8349 -1.5316 -2.3755
H 0.3224 -2.8355 -2.2551
H -0.5964 -2.2852 -0.0304
H 1.1304 -2.0106 -0.0889
H -1.4031 1.4327 -0.1939
H -1.5980 0.2037 -1.4260
H -3.4537 0.1782 0.2060
H -2.5864 -1.3573 0.1821
H -3.0064 -0.4810 2.4138
H -0.8639 -0.6067 3.3453
H -0.9983 -1.8239 2.0737
H 1.0879 -0.6463 1.7903
H 0.6136 1.3600 3.0603
H -0.5938 1.8851 1.8979
H 2.4064 1.6342 1.4240
H 1.4659 3.1330 1.5009
H 1.7728 2.5387 -0.7498
H 2.0695 0.1350 -0.3373
H 0.1586 0.9871 -2.5446
H 1.9058 1.1359 -2.5922

Rotational constants (GHz): 0.984, 0.704, 0.507